Heats of reaction (calculated, isolated molecules, 298.15 K, ±4 kJ/mol)

reaction                                                                                      type                                             heat of reaction (kJ/mol)  ΔG (kJ/mol)  log10 K
C#CC(NC(=O)c1ccccc1)OC(C)=O + C -> C#CC(NC=O)OC(C)=O + Cc1ccccc1                              exchange of groups with methane                  38.5                       24.4         -4.3
C#CC(NC(=O)c1ccccc1)OC(C)=O + ClCl -> C#CC(NC(=O)c1ccc(Cl)cc1)OC(C)=O + Cl                    chlorination of the aromatic ring                -122.2                     -119.4       20.9
C#CC(NC(=O)c1ccccc1)OC(C)=O + ClCl -> C#CC(NC(=O)c1ccccc1)OC(=O)CCl + Cl                      chlorination of a saturated carbon               -95.9                      -91.4        16.0
C#CC(NC(=O)c1ccccc1)OC(C)=O + O -> C#CC(O)NC(=O)c1ccccc1 + CC(=O)O                            hydrolysis of the C(=O)-O bond                   0.8                        -6.2         1.1
C#CC(NC(=O)c1ccccc1)OC(C)=O + O[N+](=O)[O-] -> C#CC(NC(=O)c1cccc([N+](=O)[O-])c1)OC(C)=O + O  nitration of the aromatic ring with nitric acid  -119.7                     -114.1       20.0
C#CC(NC(=O)c1ccccc1)OC(C)=O + ClCl -> C#CC(Cl)(NC(=O)c1ccccc1)OC(C)=O + Cl                    chlorination of a saturated carbon               -87.0                      -82.7        14.5
C#CC(NC(=O)c1ccccc1)OC(C)=O + ClCl -> C#CC(NC(=O)c1ccccc1Cl)OC(C)=O + Cl                      chlorination of the aromatic ring                -109.3                     -105.8       18.5
C#CC(NC(=O)c1ccccc1)OC(C)=O + [H][H] -> C=CC(NC(=O)c1ccccc1)OC(C)=O                           hydrogenation of the C#C bond to C=C             -186.2                     -149.1       26.1